## Effects of one substituent, computed (isolated molecules, 298.15 K, ±0.5 kcal/mol)

### Bond dissociation enthalpy

{"substituent": "methylsulfonyl", "molecule": "CS(=O)(=O)CC(O)CO[N+](=O)[O-]", "product": "CS(=O)(=O)C[C](O)CO[N+](=O)[O-] + [H]", "bond_dissociation_enthalpy_kcal_per_mol": 90.5}
{"substituent": "aminomethyl", "molecule": "NCCC(O)CO[N+](=O)[O-]", "product": "NCC[C](O)CO[N+](=O)[O-] + [H]", "bond_dissociation_enthalpy_kcal_per_mol": 91.1}
{"substituent": "amino", "molecule": "NCC(O)CO[N+](=O)[O-]", "product": "NC[C](O)CO[N+](=O)[O-] + [H]", "bond_dissociation_enthalpy_kcal_per_mol": 91.4}
{"substituent": "phenyl", "molecule": "O=[N+]([O-])OCC(O)Cc1ccccc1", "product": "O=[N+]([O-])OC[C](O)Cc1ccccc1 + [H]", "bond_dissociation_enthalpy_kcal_per_mol": 92.4}
{"substituent": "methoxy", "molecule": "COCC(O)CO[N+](=O)[O-]", "product": "COC[C](O)CO[N+](=O)[O-] + [H]", "bond_dissociation_enthalpy_kcal_per_mol": 93.3}
{"substituent": "chloro", "molecule": "O=[N+]([O-])OCC(O)CCl", "product": "O=[N+]([O-])OC[C](O)CCl + [H]", "bond_dissociation_enthalpy_kcal_per_mol": 93.4}
{"substituent": "H", "molecule": "CC(O)CO[N+](=O)[O-]", "product": "C[C](O)CO[N+](=O)[O-] + [H]", "bond_dissociation_enthalpy_kcal_per_mol": 94.5}

{"substituent": "phenyl", "molecule": "CSCC(=O)Cc1ccccc1", "product": "CSCC(=O)[CH]c1ccccc1 + [H]", "bond_dissociation_enthalpy_kcal_per_mol": 83.7}
{"substituent": "methylthio", "molecule": "CSCC(=O)CSC", "product": "CS[CH]C(=O)CSC + [H]", "bond_dissociation_enthalpy_kcal_per_mol": 84.6}
{"substituent": "ethynyl", "molecule": "C#CCC(=O)CSC", "product": "C#C[CH]C(=O)CSC + [H]", "bond_dissociation_enthalpy_kcal_per_mol": 85.3}
{"substituent": "formyl", "molecule": "CSCC(=O)CC=O", "product": "CSCC(=O)[CH]C=O + [H]", "bond_dissociation_enthalpy_kcal_per_mol": 89.7}
{"substituent": "carbamoyl", "molecule": "CSCC(=O)CC(N)=O", "product": "CSCC(=O)[CH]C(N)=O + [H]", "bond_dissociation_enthalpy_kcal_per_mol": 90.7}
{"substituent": "acetyl", "molecule": "CSCC(=O)CC(C)=O", "product": "CSCC(=O)[CH]C(C)=O + [H]", "bond_dissociation_enthalpy_kcal_per_mol": 91.6}
{"substituent": "benzyl", "molecule": "CSCC(=O)CCc1ccccc1", "product": "CSCC(=O)[CH]Cc1ccccc1 + [H]", "bond_dissociation_enthalpy_kcal_per_mol": 92.6}
{"substituent": "aminomethyl", "molecule": "CSCC(=O)CCN", "product": "CSCC(=O)[CH]CN + [H]", "bond_dissociation_enthalpy_kcal_per_mol": 93.6}

### Exchange of bromine for amino with N

{"substituent": "hydroxymethyl", "molecule": "CCCC(Br)CO", "product": "CCCC(N)CO + Br", "reaction_enthalpy_kcal_per_mol": 4.7}
{"substituent": "2-hydroxyethyl", "molecule": "CCCC(Br)CCO", "product": "CCCC(N)CCO + Br", "reaction_enthalpy_kcal_per_mol": 5.1}
{"substituent": "isopropenyl", "molecule": "C=C(C)C(Br)CCC", "product": "C=C(C)C(N)CCC + Br", "reaction_enthalpy_kcal_per_mol": 5.7}
{"substituent": "methyl", "molecule": "CCCC(C)Br", "product": "CCCC(C)N + Br", "reaction_enthalpy_kcal_per_mol": 5.9}
{"substituent": "H", "molecule": "CCCCBr", "product": "CCCCN + Br", "reaction_enthalpy_kcal_per_mol": 6.2}
{"substituent": "ethyl", "molecule": "CCCC(Br)CC", "product": "CCCC(N)CC + Br", "reaction_enthalpy_kcal_per_mol": 6.7}
{"substituent": "silyl", "molecule": "CCCC([SiH3])Br", "product": "CCCC(N)[SiH3] + Br", "reaction_enthalpy_kcal_per_mol": 8.1}
{"substituent": "dimethylamino", "molecule": "CCCC(Br)N(C)C", "product": "CCCC(N)N(C)C + Br", "reaction_enthalpy_kcal_per_mol": 10.5}